**Computed effects of one substituent (gas phase, 298.15 K, machine-learned potential, ±0.02 eV)**

**Bond dissociation enthalpy**

| substituent | molecule | product | bond dissociation enthalpy (eV) |
| --- | --- | --- | --- |
| allyl | C=CCCC(=O)OC(C=C)CC(C)=O | C=[C]C(CC(C)=O)OC(=O)CCC=C + [H] | 4.732 |
| H | C=CC(CC(C)=O)OC(C)=O | C=[C]C(CC(C)=O)OC(C)=O + [H] | 4.736 |
| dimethylamino | C=CC(CC(C)=O)OC(=O)CN(C)C | C=[C]C(CC(C)=O)OC(=O)CN(C)C + [H] | 4.740 |
| formyl | C=CC(CC(C)=O)OC(=O)CC=O | C=[C]C(CC(C)=O)OC(=O)CC=O + [H] | 4.752 |
| silyl | C=CC(CC(C)=O)OC(=O)C[SiH3] | C=[C]C(CC(C)=O)OC(=O)C[SiH3] + [H] | 4.758 |
| 2-hydroxyethyl | C=CC(CC(C)=O)OC(=O)CCCO | C=[C]C(CC(C)=O)OC(=O)CCCO + [H] | 4.765 |

| substituent | molecule | product | bond dissociation enthalpy (eV) |
| --- | --- | --- | --- |
| dimethylamino | CN(C)c1cc2cccc(O)c2[nH]1 | CN(C)c1cc2c[c]cc(O)c2[nH]1 + [H] | 4.893 |
| amino | Nc1cc2cccc(O)c2[nH]1 | Nc1cc2c[c]cc(O)c2[nH]1 + [H] | 4.894 |
| methoxy | COc1cc2cccc(O)c2[nH]1 | COc1cc2c[c]cc(O)c2[nH]1 + [H] | 4.895 |
| hydroxy | Oc1cc2cccc(O)c2[nH]1 | Oc1cc2c[c]cc(O)c2[nH]1 + [H] | 4.895 |
| aminomethyl | NCc1cc2cccc(O)c2[nH]1 | NCc1cc2c[c]cc(O)c2[nH]1 + [H] | 4.896 |
| acetoxy | CC(=O)Oc1cc2cccc(O)c2[nH]1 | CC(=O)Oc1cc2c[c]cc(O)c2[nH]1 + [H] | 4.897 |
| ethyl | CCc1cc2cccc(O)c2[nH]1 | CCc1cc2c[c]cc(O)c2[nH]1 + [H] | 4.897 |
| benzyl | Oc1cccc2cc(Cc3ccccc3)[nH]c12 | Oc1c[c]cc2cc(Cc3ccccc3)[nH]c12 + [H] | 4.897 |
| phenyl | Oc1cccc2cc(-c3ccccc3)[nH]c12 | Oc1c[c]cc2cc(-c3ccccc3)[nH]c12 + [H] | 4.899 |
| H | Oc1cccc2cc[nH]c12 | Oc1c[c]cc2cc[nH]c12 + [H] | 4.899 |
| hydroxymethyl | OCc1cc2cccc(O)c2[nH]1 | OCc1cc2c[c]cc(O)c2[nH]1 + [H] | 4.900 |
| methylthio | CSc1cc2cccc(O)c2[nH]1 | CSc1cc2c[c]cc(O)c2[nH]1 + [H] | 4.901 |
| vinyl | C=Cc1cc2cccc(O)c2[nH]1 | C=Cc1cc2c[c]cc(O)c2[nH]1 + [H] | 4.902 |
| chloro | Oc1cccc2cc(Cl)[nH]c12 | Oc1c[c]cc2cc(Cl)[nH]c12 + [H] | 4.903 |
| bromo | Oc1cccc2cc(Br)[nH]c12 | Oc1c[c]cc2cc(Br)[nH]c12 + [H] | 4.903 |
| ethynyl | C#Cc1cc2cccc(O)c2[nH]1 | C#Cc1cc2c[c]cc(O)c2[nH]1 + [H] | 4.903 |
| methoxycarbonyl | COC(=O)c1cc2cccc(O)c2[nH]1 | COC(=O)c1cc2c[c]cc(O)c2[nH]1 + [H] | 4.904 |
| acetyl | CC(=O)c1cc2cccc(O)c2[nH]1 | CC(=O)c1cc2c[c]cc(O)c2[nH]1 + [H] | 4.905 |
| carboxy | O=C(O)c1cc2cccc(O)c2[nH]1 | O=C(O)c1cc2c[c]cc(O)c2[nH]1 + [H] | 4.906 |
| trifluoromethyl | Oc1cccc2cc(C(F)(F)F)[nH]c12 | Oc1c[c]cc2cc(C(F)(F)F)[nH]c12 + [H] | 4.908 |

**Deprotonation enthalpy**

| substituent | molecule | product | deprotonation enthalpy (eV) |
| --- | --- | --- | --- |
| carboxy | CCCS(=O)(=O)NCC(=O)O | CC[CH-]S(=O)(=O)NCC(=O)O | 15.387 |
| cyano | CCCS(=O)(=O)NCC#N | CC[CH-]S(=O)(=O)NCC#N | 15.535 |
| nitro | CCCS(=O)(=O)NC[N+](=O)[O-] | CC[CH-]S(=O)(=O)NC[N+](=O)[O-] | 15.542 |
| trifluoromethyl | CCCS(=O)(=O)NCC(F)(F)F | CC[CH-]S(=O)(=O)NCC(F)(F)F | 15.625 |
| hydroxymethyl | CCCS(=O)(=O)NCCO | CC[CH-]S(=O)(=O)NCCO | 15.713 |
| hydroxy | CCCS(=O)(=O)NCO | CC[CH-]S(=O)(=O)NCO | 15.743 |
| mercapto | CCCS(=O)(=O)NCS | CC[CH-]S(=O)(=O)NCS | 15.755 |
| chloro | CCCS(=O)(=O)NCCl | CC[CH-]S(=O)(=O)NCCl | 15.792 |
| methylthio | CCCS(=O)(=O)NCSC | CC[CH-]S(=O)(=O)NCSC | 15.792 |
| formyl | CCCS(=O)(=O)NCC=O | CC[CH-]S(=O)(=O)NCC=O | 15.836 |
| ethynyl | C#CCNS(=O)(=O)CCC | C#CCNS(=O)(=O)[CH-]CC | 15.841 |
| fluoro | CCCS(=O)(=O)NCF | CC[CH-]S(=O)(=O)NCF | 15.862 |
| acetoxy | CCCS(=O)(=O)NCOC(C)=O | CC[CH-]S(=O)(=O)NCOC(C)=O | 15.877 |
| amino | CCCS(=O)(=O)NCN | CC[CH-]S(=O)(=O)NCN | 15.891 |
| phenyl | CCCS(=O)(=O)NCc1ccccc1 | CC[CH-]S(=O)(=O)NCc1ccccc1 | 15.917 |
| benzyl | CCCS(=O)(=O)NCCc1ccccc1 | CC[CH-]S(=O)(=O)NCCc1ccccc1 | 15.982 |
| dimethylamino | CCCS(=O)(=O)NCN(C)C | CC[CH-]S(=O)(=O)NCN(C)C | 15.994 |
| isopropyl | CCCS(=O)(=O)NCC(C)C | CC[CH-]S(=O)(=O)NCC(C)C | 15.996 |
| ethyl | CCCNS(=O)(=O)CCC | CC[CH-]S(=O)(=O)NCCC | 15.998 |
| H | CCCS(=O)(=O)NC | CC[CH-]S(=O)(=O)NC | 16.016 |